**Geometry, computed (gas phase, Å, at the energy minimum)**

36
C11H21BO2S
O -3.7258 -0.0743 1.4945
H -0.5544 -2.5287 -1.5268
C -0.8052 -0.0982 2.4386
H -1.1678 -0.0494 0.3281
H 1.7335 2.0151 -0.8862
C 1.9183 -0.1256 -0.9877
C 0.5540 1.1570 0.7052
H 1.3888 1.1765 1.4154
H -3.2174 -0.8698 1.6522
H 0.8478 0.5602 -3.5361
H 2.7395 -0.1300 -0.2614
H -2.0265 0.9716 3.8527
H 3.1142 0.8011 -2.5121
C 1.0893 -1.3897 -0.7144
H 1.3353 -1.3882 1.4190
C -0.2987 -0.0757 0.9969
C 2.5541 -0.1291 -2.3791
H 0.0604 -0.0794 3.1072
C 1.5542 -0.2705 -3.5178
O -3.7698 2.2363 1.8075
H 3.2682 -0.9525 -2.4459
H 2.0664 -0.2867 -4.4788
H -1.2915 -1.0640 2.6234
C -1.7662 1.0389 2.7904
C -0.0090 -1.6113 -1.7519
C 0.5089 -1.3393 0.7013
B -3.1250 1.0515 1.9934
H -1.2779 2.0079 2.6820
H -0.7324 -0.7956 -1.7575
H -0.0226 2.0685 0.8678
H -4.6056 2.1179 1.3510
H -0.1097 -2.2250 0.8759
H 0.2719 1.2169 -1.4225
S 0.6371 -1.8238 -3.4252
H 1.7604 -2.2511 -0.7815
C 1.1034 1.1388 -0.7174
SMILES: OB(O)CC[C@H]1CC[C@@H]2CCSC[C@@H]2C1